**Electron affinities of radicals, calculated (gas phase, 298.15 K, ±2 kJ/mol)**

| radical | anion | electron affinity (kJ/mol) |
| --- | --- | --- |
| [O]N1CCC(C2CC2)CC1 | [O-]N1CCC(C2CC2)CC1 | 57.5 |
| [O]N1CCC(F)CC1 | [O-]N1CCC(F)CC1 | 76.5 |
| [O]N1CCC(S)CC1 | [O-]N1CCC(S)CC1 | 77.6 |
| [O]N1CCC(Br)CC1 | [O-]N1CCC(Br)CC1 | 85.7 |
| [O]CN1CCCCC1 | [O-]CN1CCCCC1 | 199.1 |
| [O]C1CCN(CO)CC1 | [O-]C1CCN(CO)CC1 | 208.1 |
| [O]CN1CCC(c2ccccc2)CC1 | [O-]CN1CCC(c2ccccc2)CC1 | 210.1 |
| [O]CN1CCC(O)CC1 | [O-]CN1CCC(O)CC1 | 211.1 |
| ON1CCC([S])CC1 | ON1CCC([S-])CC1 | 216.7 |
| [O]CN1CCC(Cl)CC1 | [O-]CN1CCC(Cl)CC1 | 225.5 |